# Calculated reaction enthalpies from bond strengths (gas phase, 298.15 K, bond dissociation enthalpies in kJ/mol, ±2 kJ/mol)

Fc1ccc(C2CC2)[nH]1 + OO → OC1CC1 + Oc1ccc(F)[nH]1: ΔH -197.0 kJ/mol
  broken: C-C in Fc1ccc(C2CC2)[nH]1 504.8, O-O in OO 209.5
  formed: C-O in OC1CC1 429.6, C-O in Oc1ccc(F)[nH]1 481.7

Fc1ccc(Cl)[nH]1 + F → Fc1ccc(F)[nH]1 + Cl: ΔH 26.1 kJ/mol
  broken: C-Cl in Fc1ccc(Cl)[nH]1 424.2, F-H in F 570.3
  formed: C-F in Fc1ccc(F)[nH]1 537.3, Cl-H in Cl 431.1

N#CCc1ccc[nH]1 + OO → O + N#CC(O)c1ccc[nH]1: ΔH -250.1 kJ/mol
  broken: H-C in N#CCc1ccc[nH]1 323.8, O-O in OO 209.5
  formed: H-O in O 496.4, C-O in N#CC(O)c1ccc[nH]1 287.0